Reaction enthalpies from bond strengths (calculated, isolated molecules, 298.15 K, bond dissociation enthalpies in kJ/mol, machine-learned potential, ±2 kJ/mol)

CN(CN)C(=O)CF + hydrogen bromide (Br) -> CN(CBr)C(=O)CF + ammonia (N): ΔH -11.8 kJ/mol
  broken: C-N in CN(CN)C(=O)CF 344.8, Br-H in hydrogen bromide (Br) 364.7
  formed: C-Br in CN(CBr)C(=O)CF 272.7, N-H in ammonia (N) 448.6

CN(CN)C(=O)CO + methane (C) -> methylamine (CN) + CN(C)C(=O)CO: ΔH 35.7 kJ/mol
  broken: N-C in CN(CN)C(=O)CO 338.5, C-H in methane (C) 438.0
  formed: N-C in methylamine (CN) 352.4, C-H in CN(C)C(=O)CO 388.4